Calculated bond strengths of FC(F)(F)C1CNc2ccccc2C1 (gas phase, 298.15 K, machine-learned potential, ±0.03 eV)

bond: radicals formed; bond dissociation enthalpy (eV)
- C-F: fluorine atom, [F] + F[C](F)C1CNc2ccccc2C1; 5.527
- C-C: F[C](F)F + [CH]1CNc2ccccc2C1; 4.362
- C-H: FC(F)(F)[C]1CNc2ccccc2C1 + hydrogen atom, [H]; 4.350
- C-H: FC(F)(F)C1[CH]Nc2ccccc2C1 + hydrogen atom, [H]; 3.899
- N-H: FC(F)(F)C1C[N]c2ccccc2C1 + hydrogen atom, [H]; 3.753
- C-H: FC(F)(F)C1CNc2[c]cccc2C1 + hydrogen atom, [H]; 4.907
- C-H: FC(F)(F)C1CNc2c[c]ccc2C1 + hydrogen atom, [H]; 4.889
- C-H: FC(F)(F)C1CNc2cc[c]cc2C1 + hydrogen atom, [H]; 4.927
- C-H: FC(F)(F)C1CNc2ccc[c]c2C1 + hydrogen atom, [H]; 4.875
- C-H: FC(F)(F)C1[CH]c2ccccc2NC1 + hydrogen atom, [H]; 3.726